# Electron affinities of radicals, computed (gas phase, 298.15 K, ±2 kJ/mol)

| radical | anion | electron affinity (kJ/mol) |
| --- | --- | --- |
| CC(C)[C]1CC(C(F)(F)F)OC1=O | CC(C)[C-]1CC(C(F)(F)F)OC1=O | 197 |
| CC(C)COC(=O)[C](O)C(=O)O | CC(C)COC(=O)[C-](O)C(=O)O | 227 |
| CC(C)COC(=O)C(O)C([O])=O | CC(C)COC(=O)C(O)C(=O)[O-] | 410 |
| COc1ccc(C(=O)C=CC([O])P(C)C)cc1 | COc1ccc(C(=O)C=CC([O-])P(C)C)cc1 | 242 |
| O=C(O)[CH]NCC(F)(F)F | O=C(O)[CH-]NCC(F)(F)F | 148 |
| [CH2]C(=O)CN(C)C(=O)CCN | [CH2-]C(=O)CN(C)C(=O)CCN | 216 |
| CC(=O)[CH]N(C)C(=O)CCN | CC(=O)[CH-]N(C)C(=O)CCN | 212 |
| CC(=O)CN(C)C(=O)[CH]CN | CC(=O)CN(C)C(=O)[CH-]CN | 195 |
| CC(=O)CN(C)C(=O)CC[NH] | CC(=O)CN(C)C(=O)CC[NH-] | 138 |
| [NH]CCC(Cc1ccccc1)N=O | [NH-]CCC(Cc1ccccc1)N=O | 128 |
| [CH2]S(=O)CCCl | [CH2-]S(=O)CCCl | 200 |
| [NH]S(=O)(=O)c1onnc1F | [NH-]S(=O)(=O)c1onnc1F | 413 |
| [CH2]S(=O)(=O)C=CC=CC=O | [CH2-]S(=O)(=O)C=CC=CC=O | 276 |